Bond strengths, calculated (isolated molecules, 298.15 K, ±0.5 kcal/mol):

**OCc1cc(CO)[nH]n1**

| bond | radicals formed | bond dissociation enthalpy (kcal/mol) |
| --- | --- | --- |
| C-O | [CH2]c1cc(CO)n[nH]1 + [OH] (hydroxyl radical) | 81.6 |
| C-H | O[CH]c1cc(CO)[nH]n1 + [H] (hydrogen atom) | 83.2 |
| C-O | [OH] (hydroxyl radical) + [CH2]c1cc(CO)[nH]n1 | 83.7 |
| C-H | O[CH]c1cc(CO)n[nH]1 + [H] (hydrogen atom) | 84.5 |
| C-C | [CH2]O + OCc1c[c]n[nH]1 | 105.3 |
| N-H | OCC1=CC(CO)=N[N]1 + [H] (hydrogen atom) | 105.3 |
| O-H | [O]Cc1cc(CO)n[nH]1 + [H] (hydrogen atom) | 105.5 |
| O-H | [O]Cc1cc(CO)[nH]n1 + [H] (hydrogen atom) | 105.8 |
| C-C | OCc1c[c][nH]n1 + [CH2]O | 107.0 |
| C-H | OCc1[c]c(CO)[nH]n1 + [H] (hydrogen atom) | 120.7 |

**CC(=O)CC(NB(O)O)C(=O)O**

| bond | radicals formed | bond dissociation enthalpy (kcal/mol) |
| --- | --- | --- |
| C-C | [CH2]C(C)=O + O=C(O)[CH]NB(O)O | 67.7 |
| C-H | CC(=O)C[C](NB(O)O)C(=O)O + [H] (hydrogen atom) | 78.7 |
| C-C | CC(=O)C[CH]NB(O)O + O=[C]O | 86.2 |
| C-C | C[C]=O (acetyl radical) + [CH2]C(NB(O)O)C(=O)O | 87.1 |
| C-C | [CH3] (methyl radical) + O=[C]CC(NB(O)O)C(=O)O | 87.4 |
| C-N | CC(=O)C[CH]C(=O)O + [NH]B(O)O | 93.3 |
| C-H | CC(=O)[CH]C(NB(O)O)C(=O)O + [H] (hydrogen atom) | 93.6 |
| C-H | [CH2]C(=O)CC(NB(O)O)C(=O)O + [H] (hydrogen atom) | 96.6 |
| C-O | CC(=O)CC([C]=O)NB(O)O + [OH] (hydroxyl radical) | 109.4 |
| O-H | CC(=O)CC(NB(O)O)C([O])=O + [H] (hydrogen atom) | 109.9 |
| N-H | CC(=O)CC([N]B(O)O)C(=O)O + [H] (hydrogen atom) | 110.2 |
| O-H | CC(=O)CC(NB([O])O)C(=O)O + [H] (hydrogen atom) | 118.6 |
| B-N | CC(=O)CC([NH])C(=O)O + O[B]O | 126.6 |
| B-O | CC(=O)CC(N[B]O)C(=O)O + [OH] (hydroxyl radical) | 147.6 |

**CN(C)CC#N**

| bond | radicals formed | bond dissociation enthalpy (kcal/mol) |
| --- | --- | --- |
| C-N | C[N]C + [CH2]C#N | 72.4 |
| C-N | [CH3] (methyl radical) + C[N]CC#N | 81.6 |
| C-H | CN(C)[CH]C#N + [H] (hydrogen atom) | 83.0 |
| C-H | [CH2]N(C)CC#N + [H] (hydrogen atom) | 94.3 |
| C-C | [CH2]N(C)C + [C]#N | 111.9 |

**Clc1ccc(-c2ccc[nH]2)cc1**

| bond | radicals formed | bond dissociation enthalpy (kcal/mol) |
| --- | --- | --- |
| N-H | Clc1ccc(C2=CC=C[N]2)cc1 + [H] (hydrogen atom) | 87.9 |
| C-Cl | [Cl] (chlorine atom) + [c]1ccc(-c2ccc[nH]2)cc1 | 97.3 |
| C-H | Clc1c[c]c(-c2ccc[nH]2)cc1 + [H] (hydrogen atom) | 111.7 |
| C-H | Clc1[c]cc(-c2ccc[nH]2)cc1 + [H] (hydrogen atom) | 114.4 |
| C-H | Clc1ccc(-c2[c]cc[nH]2)cc1 + [H] (hydrogen atom) | 119.2 |
| C-H | Clc1ccc(-c2c[c]c[nH]2)cc1 + [H] (hydrogen atom) | 119.5 |
| C-H | Clc1ccc(-c2cc[c][nH]2)cc1 + [H] (hydrogen atom) | 119.9 |
| C-C | Clc1cc[c]cc1 + [c]1ccc[nH]1 | 126.9 |

**C=CC(OC(C)=N)C(=O)OC**

| bond | radicals formed | bond dissociation enthalpy (kcal/mol) |
| --- | --- | --- |
| C-O | C=C[CH]C(=O)OC + CC(=N)[O] | 60.0 |
| C-C | C=C[CH]OC(C)=N + CO[C]=O | 75.3 |
| C-H | C=C[C](OC(C)=N)C(=O)OC + [H] (hydrogen atom) | 81.6 |
| C-O | C=CC(OC(C)=N)C([O])=O + [CH3] (methyl radical) | 88.9 |
| C-C | [CH]=C (vinyl radical) + COC(=O)[CH]OC(C)=N | 92.8 |
| C-H | [CH2]C(=N)OC(C=C)C(=O)OC + [H] (hydrogen atom) | 96.5 |
| C-C | C=CC(O[C]=N)C(=O)OC + [CH3] (methyl radical) | 97.0 |
| N-H | C=CC(OC(C)=[N])C(=O)OC + [H] (hydrogen atom) | 99.4 |
| C-O | C=CC([C]=O)OC(C)=N + C[O] (methoxy radical) | 99.7 |
| C-H | [CH2]OC(=O)C(C=C)OC(C)=N + [H] (hydrogen atom) | 99.7 |
| C-O | C=CC([O])C(=O)OC + C[C]=N | 100.9 |
| C-H | C=[C]C(OC(C)=N)C(=O)OC + [H] (hydrogen atom) | 110.4 |
| C-H | [CH]=CC(OC(C)=N)C(=O)OC + [H] (hydrogen atom) | 112.0 |